Bond lengths and angles, calculated (gas phase, atoms numbered as in the SMILES, hydrogens last)

Nc1ccc(CO/C=C/c2ccc(Cl)cc2)cc1:

bond	length (Å)
N1-C2	1.396
C2:C3	1.395
C3:C4	1.389
C4:C5	1.391
C5-C6	1.505
C6-O7	1.423
O7-C8	1.352
C8=C9	1.340
C9-C10	1.466
C10:C11	1.398
C11:C12	1.389
C12:C13	1.387
C13-Cl14	1.732
C13:C15	1.389
C15:C16	1.387
C5:C17	1.393
C17:C18	1.386
C18:C2	1.397
C16:C10	1.400
N1-H19	1.006
N1-H20	1.006
C3-H21	1.082
C4-H22	1.083
C6-H23	1.093
C6-H24	1.089
C8-H25	1.081
C9-H26	1.081
C11-H27	1.082
C12-H28	1.080
C15-H29	1.080
C16-H30	1.081
C17-H31	1.082
C18-H32	1.082

angle	value (degrees)
N1-C2-C3	120.7
N1-C2-C18	120.5
C3-C2-C18	118.6
C2-C3-C4	120.3
C3-C4-C5	121.2
C4-C5-C6	120.6
C4-C5-C17	118.4
C6-C5-C17	121.0
C5-C6-O7	113.5
C6-O7-C8	117.1
O7-C8-C9	127.9
C8-C9-C10	123.0
C9-C10-C11	119.1
C9-C10-C16	123.1

NC(=O)Cc1ccc(COC(F)(F)F)cc1Br:

bond	length (Å)
N1-C2	1.358
C2=O3	1.215
C2-C4	1.523
C4-C5	1.505
C5:C6	1.398
C6:C7	1.386
C7:C8	1.393
C8-C9	1.500
C9-O10	1.436
O10-C11	1.339
C11-F12	1.338
C11-F13	1.319
C11-F14	1.338
C8:C15	1.389
C15:C16	1.390
C16-Br17	1.899
C16:C5	1.394
N1-H18	1.004
N1-H19	1.004
C4-H20	1.088
C4-H21	1.087
C6-H22	1.082
C7-H23	1.082
C9-H24	1.091
C9-H25	1.089
C15-H26	1.079

angle	value (degrees)
N1-C2-O3	123.1
N1-C2-C4	115.0
O3-C2-C4	121.9
C2-C4-C5	109.9
C4-C5-C6	119.1
C4-C5-C16	123.9
C6-C5-C16	116.9
C5-C6-C7	121.5
C6-C7-C8	120.3
C7-C8-C9	119.4
C7-C8-C15	119.3
C9-C8-C15	121.2
C8-C9-O10	108.4
C9-O10-C11	114.9